## Heats of reaction, calculated (isolated molecules, 298.15 K, ±0.7 kcal/mol)

reaction: reaction enthalpy (kcal/mol); Gibbs energy of reaction (kcal/mol); log10 K
- O=C1NCC1CF + ClCl (chlorine) → O=C1NC(Cl)C1CF + Cl (hydrogen chloride): -31.1; -30.7; 22.5
- O=C1NCC1CF + C (methane) → CC1CNC1=O + CF (fluoromethane): 4.9; 3.4; -2.5
- O=C1NCC1CF + ClCl (chlorine) → O=C1NCC1(Cl)CF + Cl (hydrogen chloride): -27.9; -27.3; 20.0
- COC(=O)c1nc(F)cs1 + O[N+](=O)[O-] (nitric acid) → COC(=O)c1nc(F)c([N+](=O)[O-])s1 + O (water): -19.4; -18.1; 13.3
- COC(=O)c1nc(F)cs1 + O (water) → CO (methanol) + O=C(O)c1nc(F)cs1: 4.2; 3.3; -2.4
- COC(=O)c1nc(F)cs1 + ClCl (chlorine) → COC(=O)c1nc(F)c(Cl)s1 + Cl (hydrogen chloride): -22.7; -22.3; 16.3
- COC(=O)c1nc(F)cs1 + ClCl (chlorine) → O=C(OCCl)c1nc(F)cs1 + Cl (hydrogen chloride): -27.3; -26.5; 19.4
- N#Cc1ccc(CC=S)cc1 + O[N+](=O)[O-] (nitric acid) → N#Cc1ccc(CC=S)cc1[N+](=O)[O-] + O (water): -23.1; -21.5; 15.7
- N#Cc1ccc(CC=S)cc1 + ClCl (chlorine) → N#Cc1ccc(C(Cl)C=S)cc1 + Cl (hydrogen chloride): -27.0; -26.3; 19.3
- N#Cc1ccc(CC=S)cc1 + O (water) → NC(=O)c1ccc(CC=S)cc1: -17.7; -6.4; 4.7
- N#Cc1ccc(CC=S)cc1 + C (methane) → C#N (hydrogen cyanide) + Cc1ccc(CC=S)cc1: 8.5; 7.4; -5.4
- N#Cc1ccc(CC=S)cc1 + C (methane) → CC=S + Cc1ccc(C#N)cc1: 1.2; -1.6; 1.2
- N#Cc1ccc(CC=S)cc1 + ClCl (chlorine) → N#Cc1ccc(CC=S)cc1Cl + Cl (hydrogen chloride): -27.1; -26.5; 19.4
- N#Cc1ccc(CC=S)cc1 + ClCl (chlorine) → N#Cc1ccc(CC=S)c(Cl)c1 + Cl (hydrogen chloride): -28.5; -27.8; 20.3
- N#Cc1ccc(CC=S)cc1 + O[N+](=O)[O-] (nitric acid) → N#Cc1ccc(CC=S)c([N+](=O)[O-])c1 + O (water): -26.0; -24.1; 17.7
- COC=C=CC1CCC1 + ClCl (chlorine) → ClCOC=C=CC1CCC1 + Cl (hydrogen chloride): -30.7; -29.9; 21.9
- COC=C=CC1CCC1 + O (water) → COC=CC(O)C1CCC1: -24.3; -12.6; 9.2
- COC=C=CC1CCC1 + [H][H] (hydrogen) → COCC=CC1CCC1: -36.3; -27.7; 20.3
- COC=C=CC1CCC1 + O (water) → COC(O)C=CC1CCC1: -27.2; -15.7; 11.5
- COC=C=CC1CCC1 + ClCl (chlorine) → COC=C=CC1(Cl)CCC1 + Cl (hydrogen chloride): -33.1; -32.1; 23.5
- COC=C=CC1CCC1 + [H][H] (hydrogen) → COC=CCC1CCC1: -41.7; -32.6; 23.9
- COC=C=CC1CCC1 + C=CC=C (1,3-butadiene) → COC=C1CC=CCC1C1CCC1: -52.7; -38.0; 27.9
- COC=C=CC1CCC1 + BrBr (bromine) → COC=C(Br)C(Br)C1CCC1: -40.8; -29.4; 21.6
- CC(C)(Cl)C[N+](=O)[O-] + O (water) → CC(C)(O)C[N+](=O)[O-] + Cl (hydrogen chloride): 1.1; 1.9; -1.4
- CC(C)(Cl)C[N+](=O)[O-] → C=C(C)C[N+](=O)[O-] + Cl (hydrogen chloride): 16.5; 5.1; -3.7
- CC(C)(Cl)C[N+](=O)[O-] + C (methane) → CC (ethane) + CC(Cl)C[N+](=O)[O-]: 5.9; 4.3; -3.2
- CC(C)(Cl)C[N+](=O)[O-] → CC(C)=C[N+](=O)[O-] + Cl (hydrogen chloride): 15.6; 4.2; -3.1
- CC(C)(Cl)C[N+](=O)[O-] + C (methane) → CC(C)(C)Cl + C[N+](=O)[O-] (nitromethane): 1.6; -0.5; 0.4
- CC(C)(Cl)C[N+](=O)[O-] + ClCl (chlorine) → CC(Cl)(CCl)C[N+](=O)[O-] + Cl (hydrogen chloride): -26.3; -25.6; 18.7
- CC(C)(Cl)C[N+](=O)[O-] + ClCl (chlorine) → CC(C)(Cl)C(Cl)[N+](=O)[O-] + Cl (hydrogen chloride): -23.1; -22.3; 16.3
- CC(C)(Cl)C[N+](=O)[O-] + 3 [H][H] (hydrogen) → CC(C)(Cl)CN + 2 O (water): -106.1; -102.7; 75.3
- O=CCNC(=O)C(Br)CCc1ccccc1 + NO (hydroxylamine) → O=C(NCC=NO)C(Br)CCc1ccccc1 + O (water): -12.7; -10.7; 7.9
- O=CCNC(=O)C(Br)CCc1ccccc1 + C#N (hydrogen cyanide) → N#CC(O)CNC(=O)C(Br)CCc1ccccc1: -16.5; -4.1; 3.0
- O=CCNC(=O)C(Br)CCc1ccccc1 + CN (methylamine) → CN=CCNC(=O)C(Br)CCc1ccccc1 + O (water): -6.0; -4.8; 3.5
- O=CCNC(=O)C(Br)CCc1ccccc1 + [H][H] (hydrogen) → O=C(NCCO)C(Br)CCc1ccccc1: -20.1; -10.6; 7.7
- O=CCNC(=O)C(Br)CCc1ccccc1 + ClCl (chlorine) → O=CCNC(=O)C(Br)CCc1ccccc1Cl + Cl (hydrogen chloride): -30.1; -28.6; 21.0
- O=CCNC(=O)C(Br)CCc1ccccc1 → O=CCNC(=O)C=CCc1ccccc1 + Br (hydrogen bromide): 13.5; 2.1; -1.5
- O=CCNC(=O)C(Br)CCc1ccccc1 + O (water) → NCC=O + O=C(O)C(Br)CCc1ccccc1: 7.5; 5.4; -3.9
- O=CCNC(=O)C(Br)CCc1ccccc1 + ClCl (chlorine) → O=CC(Cl)NC(=O)C(Br)CCc1ccccc1 + Cl (hydrogen chloride): -29.8; -28.4; 20.8